Reaction enthalpies from bond strengths, computed (isolated molecules, 298.15 K, bond dissociation enthalpies in kcal/mol, machine-learned potential, ±0.5 kcal/mol):

CCC(Cl)CC(=O)O + bromine (BrBr) -> CCC(Cl)Br + O=C(O)CBr
Broken: C-C in CCC(Cl)CC(=O)O 84.3, Br-Br in bromine (BrBr) 46.0
Formed: C-Br in CCC(Cl)Br 65.7, C-Br in O=C(O)CBr 62.0
ΔH = 130.3 - 127.7 = 2.6 kcal/mol

CC(C)CNS(=O)(=O)CBr + ammonia (N) -> methylamine (CN) + CCCNS(=O)(=O)CBr
Broken: C-C in CC(C)CNS(=O)(=O)CBr 89.3, N-H in ammonia (N) 107.2
Formed: C-N in methylamine (CN) 84.2, C-H in CCCNS(=O)(=O)CBr 99.3
ΔH = 196.5 - 183.5 = 13.0 kcal/mol

OCc1ccc(Br)cc1 + water (O) -> Oc1ccc(Br)cc1 + methanol (CO)
Broken: C-C in OCc1ccc(Br)cc1 99.7, O-H in water (O) 118.6
Formed: C-O in Oc1ccc(Br)cc1 111.6, C-H in methanol (CO) 96.0
ΔH = 218.3 - 207.6 = 10.7 kcal/mol